# Vibrations, calculated (gas phase, harmonic)

## CN(C)[C@@H]1CC[C@@H](OC(F)(F)F)C1, C8H14F3NO

Harmonic vibrations (cm^-1): 26, 31, 57, 92, 133, 185, 206, 255, 267, 296, 336, 346, 400, 443, 458, 482, 499, 586, 608, 637, 666, 743, 801, 839, 874, 928, 930, 949, 980, 1015, 1047, 1066, 1090, 1098, 1102, 1132, 1177, 1182, 1204, 1218, 1248, 1258, 1268, 1305, 1308, 1314, 1326, 1337, 1352, 1374, 1400, 1420, 1442, 1471, 1481, 1487, 1499, 1502, 1507, 1513, 1520, 2928, 2938, 2944, 3048, 3066, 3074, 3087, 3088, 3112, 3116, 3132, 3134, 3136, 3139
Zero-point energy: 141.0 kcal/mol
Entropy at 298.15 K (vibrations below 60 cm^-1 counted as 60): 471.3 J/(mol K)
Rotational constants (GHz): 1.576, 0.408, 0.374

## CN(C)[C@@H]1CC[C@@H](S(C)(=O)=O)C1, C8H17NO2S

Harmonic vibrations (cm^-1): 28, 54, 91, 128, 168, 197, 208, 237, 248, 260, 279, 323, 336, 387, 400, 453, 489, 514, 516, 555, 612, 714, 789, 835, 886, 933, 937, 944, 968, 981, 993, 1026, 1067, 1081, 1106, 1123, 1135, 1154, 1171, 1181, 1219, 1248, 1261, 1292, 1298, 1308, 1312, 1326, 1349, 1358, 1365, 1378, 1403, 1443, 1463, 1464, 1474, 1492, 1495, 1501, 1502, 1510, 1515, 1520, 2914, 2940, 2948, 3044, 3056, 3062, 3063, 3087, 3087, 3089, 3112, 3118, 3123, 3135, 3137, 3168, 3175
Zero-point energy: 159.1 kcal/mol
Entropy at 298.15 K (vibrations below 60 cm^-1 counted as 60): 471.0 J/(mol K)
Rotational constants (GHz): 1.783, 0.460, 0.412

## CN(C)[C@@H]1CC[C@H](S(C)(=O)=O)C1, C8H17NO2S

Harmonic vibrations (cm^-1): 31, 56, 76, 122, 182, 198, 208, 226, 252, 267, 276, 324, 336, 355, 414, 465, 495, 513, 523, 545, 629, 695, 781, 836, 888, 931, 935, 951, 968, 978, 998, 1042, 1067, 1084, 1098, 1106, 1129, 1162, 1178, 1183, 1233, 1246, 1260, 1271, 1302, 1314, 1322, 1334, 1346, 1351, 1365, 1372, 1400, 1442, 1463, 1464, 1473, 1489, 1497, 1499, 1501, 1510, 1514, 1519, 2876, 2931, 2938, 3047, 3058, 3061, 3070, 3087, 3088, 3091, 3117, 3118, 3127, 3135, 3142, 3167, 3174
Zero-point energy: 159.0 kcal/mol
Entropy at 298.15 K (vibrations below 60 cm^-1 counted as 60): 472.5 J/(mol K)
Rotational constants (GHz): 1.810, 0.450, 0.407